**Calculated reaction thermochemistry (gas phase, 298.15 K, ±0.8 kcal/mol)**

reaction	type	reaction enthalpy (kcal/mol)
Cc1cccc(NC(=O)CC#N)c1 + chlorine (ClCl) ⇌ Cc1cc(NC(=O)CC#N)ccc1Cl + hydrogen chloride (Cl)	chlorination of the aromatic ring	-29.8
Cc1cccc(NC(=O)CC#N)c1 + nitric acid (O[N+](=O)[O-]) ⇌ Cc1cc(NC(=O)CC#N)ccc1[N+](=O)[O-] + water (O)	nitration of the aromatic ring with nitric acid	-28.4
Cc1cccc(NC(=O)CC(C)C)c1 + chlorine (ClCl) ⇌ Cc1cccc(NC(=O)CC(C)C)c1Cl + hydrogen chloride (Cl)	chlorination of the aromatic ring	-31.0
Cc1cccc(NC(=O)CC(C)C)c1 + chlorine (ClCl) ⇌ Cc1cccc(NC(=O)CC(C)(C)Cl)c1 + hydrogen chloride (Cl)	chlorination of a saturated carbon	-33.2
Cc1cccc(NC(=O)CC(F)(F)F)c1 + chlorine (ClCl) ⇌ O=C(CC(F)(F)F)Nc1cccc(CCl)c1 + hydrogen chloride (Cl)	chlorination of a saturated carbon	-26.9
Cc1cccc(NC(=O)CC(F)(F)F)c1 + methane (C) ⇌ CC(=O)Nc1cccc(C)c1 + CC(F)(F)F	exchange of groups with methane	-1.7
Cc1cccc(NC(=O)CC(N)=O)c1 + methane (C) ⇌ CC(=O)Nc1cccc(C)c1 + acetamide (CC(N)=O)	exchange of groups with methane	5.0
Cc1cccc(NC(=O)CC(N)=O)c1 + chlorine (ClCl) ⇌ Cc1cccc(NC(=O)C(Cl)C(N)=O)c1 + hydrogen chloride (Cl)	chlorination of a saturated carbon	-24.6
Cc1cccc(NC(=O)CCN)c1 + nitric acid (O[N+](=O)[O-]) ⇌ Cc1cccc(NC(=O)CCN)c1[N+](=O)[O-] + water (O)	nitration of the aromatic ring with nitric acid	-27.8
Cc1cccc(NC(=O)CCN)c1 + methane (C) ⇌ CCCN + Cc1cccc(NC=O)c1	exchange of groups with methane	11.9
Cc1cccc(NC(=O)CCc2ccccc2)c1 + chlorine (ClCl) ⇌ Cc1cc(NC(=O)CCc2ccccc2)ccc1Cl + hydrogen chloride (Cl)	chlorination of the aromatic ring	-30.2
Cc1cccc(NC(=O)CCc2ccccc2)c1 + nitric acid (O[N+](=O)[O-]) ⇌ Cc1cc(NC(=O)CCc2ccccc2)ccc1[N+](=O)[O-] + water (O)	nitration of the aromatic ring with nitric acid	-29.7